# Computed bonds broken and formed (isolated molecules, 298.15 K, bond dissociation enthalpies in kJ/mol, from a machine-learned potential, ±2 kJ/mol)

CC(Br)c1ccc([N+](=O)[O-])cc1 + S -> CC(Br)c1ccc(S)cc1 + O=[NH+][O-]
Broken: C-N in CC(Br)c1ccc([N+](=O)[O-])cc1 308, S-H in S 380
Formed: C-S in CC(Br)c1ccc(S)cc1 368, N-H in O=[NH+][O-] 294
ΔH = 688 - 662 = 26 kJ/mol

CC(Br)c1ccccc1 + N -> NBr + CCc1ccccc1
Broken: Br-C in CC(Br)c1ccccc1 246, N-H in N 449
Formed: Br-N in NBr 218, C-H in CCc1ccccc1 366
ΔH = 695 - 584 = 111 kJ/mol